## Calculated bond strengths (gas phase, 298.15 K, machine-learned potential, ±0.5 kcal/mol)

### CSC1CCC(C(C)=O)CC1

bond	radicals formed	bond dissociation enthalpy (kcal/mol)
C-S	C[S] + CC(=O)C1CC[CH]CC1	72.8
C-S	[CH3] + CC(=O)C1CCC([S])CC1	73.8
C-C	CSC1CC[CH]CC1 + C[C]=O	82.4
C-C	CSC1CCC([C]=O)CC1 + [CH3]	84.1
C-H	CSC1CC[C](C(C)=O)CC1 + [H]	89.1
C-H	CS[C]1CCC(C(C)=O)CC1 + [H]	92.6
C-H	[CH2]SC1CCC(C(C)=O)CC1 + [H]	93.4
C-H	[CH2]C(=O)C1CCC(SC)CC1 + [H]	96.0
C-H	CSC1[CH]CC(C(C)=O)CC1 + [H]	98.3
C-H	CSC1C[CH]C(C(C)=O)CC1 + [H]	99.0

### CSC1CCC(N)CC1

bond	radicals formed	bond dissociation enthalpy (kcal/mol)
C-S	C[S] + NC1CC[CH]CC1	72.8
C-S	[CH3] + NC1CCC([S])CC1	73.7
C-N	CSC1CC[CH]CC1 + [NH2]	86.9
C-H	CSC1CC[C](N)CC1 + [H]	91.2
C-H	CS[C]1CCC(N)CC1 + [H]	92.7
C-H	[CH2]SC1CCC(N)CC1 + [H]	93.6
C-H	CSC1[CH]CC(N)CC1 + [H]	98.3
C-H	CSC1C[CH]C(N)CC1 + [H]	99.9
N-H	CSC1CCC([NH])CC1 + [H]	100.7